**Bonds broken and formed (computed, isolated molecules, 298.15 K, bond dissociation enthalpies in kJ/mol, ±2 kJ/mol)**

CN(C)N1CC(Cl)CC1=O + Br -> CN(C)N1CC(Br)CC1=O + Cl
Broken: C-Cl in CN(C)N1CC(Cl)CC1=O 344.2, Br-H in Br 364.7
Formed: C-Br in CN(C)N1CC(Br)CC1=O 285.4, Cl-H in Cl 431.1
ΔH = 708.9 - 716.5 = -7.6 kJ/mol